# Effects of one substituent, calculated (isolated molecules, 298.15 K, machine-learned potential, ±2 kJ/mol)

## Bond dissociation enthalpy

substituent: molecule | product | bond dissociation enthalpy (kJ/mol)
dimethylamino: CN(C)c1cccc(CN)n1 | CN(C)c1[c]ccc(CN)n1 + [H] | 466.5
tert-butyl: CC(C)(C)c1cccc(CN)n1 | CC(C)(C)c1[c]ccc(CN)n1 + [H] | 469.1
phenyl: NCc1cccc(-c2ccccc2)n1 | NCc1cc[c]c(-c2ccccc2)n1 + [H] | 469.3
ethyl: CCc1cccc(CN)n1 | CCc1[c]ccc(CN)n1 + [H] | 473.2
isopropyl: CC(C)c1cccc(CN)n1 | CC(C)c1[c]ccc(CN)n1 + [H] | 473.5
benzyl: NCc1cccc(Cc2ccccc2)n1 | NCc1cc[c]c(Cc2ccccc2)n1 + [H] | 473.7
vinyl: C=Cc1cccc(CN)n1 | C=Cc1[c]ccc(CN)n1 + [H] | 473.7
aminomethyl: NCc1cccc(CN)n1 | NCc1[c]ccc(CN)n1 + [H] | 473.8
amino: NCc1cccc(N)n1 | NCc1cc[c]c(N)n1 + [H] | 474.0
H: 2-aminomethylpyridine (NCc1ccccn1) | NCc1cc[c]cn1 + [H] | 474.1
cyclopropyl: NCc1cccc(C2CC2)n1 | NCc1cc[c]c(C2CC2)n1 + [H] | 474.2
mercapto: NCc1cccc(S)n1 | NCc1cc[c]c(S)n1 + [H] | 474.7
hydroxymethyl: NCc1cccc(CO)n1 | NCc1cc[c]c(CO)n1 + [H] | 474.9
methylthio: CSc1cccc(CN)n1 | CSc1[c]ccc(CN)n1 + [H] | 476.7
ethynyl: C#Cc1cccc(CN)n1 | C#Cc1[c]ccc(CN)n1 + [H] | 478.2
acetoxy: CC(=O)Oc1cccc(CN)n1 | CC(=O)Oc1[c]ccc(CN)n1 + [H] | 478.4
acetamido: CC(=O)Nc1cccc(CN)n1 | CC(=O)Nc1[c]ccc(CN)n1 + [H] | 479.1
bromo: NCc1cccc(Br)n1 | NCc1cc[c]c(Br)n1 + [H] | 479.6
trifluoromethyl: NCc1cccc(C(F)(F)F)n1 | NCc1cc[c]c(C(F)(F)F)n1 + [H] | 479.9
chloro: NCc1cccc(Cl)n1 | NCc1cc[c]c(Cl)n1 + [H] | 480.3
cyano: N#Cc1cccc(CN)n1 | N#Cc1[c]ccc(CN)n1 + [H] | 480.5
methoxy: COc1cccc(CN)n1 | COc1[c]ccc(CN)n1 + [H] | 481.1
hydroxy: NCc1cccc(O)n1 | NCc1cc[c]c(O)n1 + [H] | 481.9
acetyl: CC(=O)c1cccc(CN)n1 | CC(=O)c1[c]ccc(CN)n1 + [H] | 482.0
methoxycarbonyl: COC(=O)c1cccc(CN)n1 | COC(=O)c1[c]ccc(CN)n1 + [H] | 482.2
formyl: NCc1cccc(C=O)n1 | NCc1cc[c]c(C=O)n1 + [H] | 482.6
fluoro: NCc1cccc(F)n1 | NCc1cc[c]c(F)n1 + [H] | 483.3
nitro: NCc1cccc([N+](=O)[O-])n1 | NCc1cc[c]c([N+](=O)[O-])n1 + [H] | 483.4
carbamoyl: NCc1cccc(C(N)=O)n1 | NCc1cc[c]c(C(N)=O)n1 + [H] | 484.5
carboxy: NCc1cccc(C(=O)O)n1 | NCc1cc[c]c(C(=O)O)n1 + [H] | 485.6
methylsulfonyl: CS(=O)(=O)c1cccc(CN)n1 | CS(=O)(=O)c1[c]ccc(CN)n1 + [H] | 485.7

## Hydration of the carbonyl group with O

substituent: molecule | product | reaction enthalpy (kJ/mol)
H: O=C(O)CC(=O)CO | O=C(O)CC(O)(O)CO | -44.3
chloro: O=C(O)CC(=O)C(O)Cl | O=C(O)CC(O)(O)C(O)Cl | -43.3
phenoxy: O=C(O)CC(=O)C(O)Oc1ccccc1 | O=C(O)CC(O)(O)C(O)Oc1ccccc1 | -42.3
4-(trifluoromethyl)phenyl: O=C(O)CC(=O)C(O)c1ccc(C(F)(F)F)cc1 | O=C(O)CC(O)(O)C(O)c1ccc(C(F)(F)F)cc1 | -41.1
difluoromethyl: O=C(O)CC(=O)C(O)C(F)F | O=C(O)CC(O)(O)C(O)C(F)F | -40.3
carboxymethyl: O=C(O)CC(=O)C(O)CC(=O)O | O=C(O)CC(O)C(O)(O)CC(=O)O | -31.7

## Imine formation with methylamine with CN

trifluoromethyl: O=C(CF)CC(F)(F)F | CN=C(CF)CC(F)(F)F + O | -12.2
carbamoyl: NC(=O)CC(=O)CF | CN=C(CF)CC(N)=O + O | -9.4
phenoxy: O=C(CF)COc1ccccc1 | CN=C(CF)COc1ccccc1 + O | -9.2
carboxy: O=C(O)CC(=O)CF | CN=C(CF)CC(=O)O + O | -7.9
isopropenyl: C=C(C)CC(=O)CF | C=C(C)CC(CF)=NC + O | -7.6
fluoro: O=C(CF)CF | CN=C(CF)CF + O | -7.0
hydroxy: O=C(CO)CF | CN=C(CO)CF + O | -6.2
phenyl: O=C(CF)Cc1ccccc1 | CN=C(CF)Cc1ccccc1 + O | -5.0
4-methoxyphenyl: COc1ccc(CC(=O)CF)cc1 | CN=C(CF)Cc1ccc(OC)cc1 + O | -4.7
methoxy: COCC(=O)CF | CN=C(CF)COC + O | -4.5
H: CC(=O)CF | CN=C(C)CF + O | -3.7
acetoxy: CC(=O)OCC(=O)CF | CN=C(CF)COC(C)=O + O | -1.3
tert-butyl: CC(C)(C)CC(=O)CF | CN=C(CF)CC(C)(C)C + O | -1.3
methyl: CCC(=O)CF | CCC(CF)=NC + O | 1.6
aminomethyl: NCCC(=O)CF | CN=C(CF)CCN + O | 1.7
isopropyl: CC(C)CC(=O)CF | CN=C(CF)CC(C)C + O | 1.7